**Computed conformers of CC(C)[C@H]1CCc2ncccc2OC1 (gas phase, atoms numbered as in the SMILES, hydrogens last, ±0.1 kcal/mol)**

{"conformer": "1", "shape": "C1-C2-C4-C5 67°", "relative_energy_kcal_per_mol": 0.00}
{"conformer": "2", "shape": "C1-C2-C4-C5 53°", "relative_energy_kcal_per_mol": 0.21}
{"conformer": "3", "shape": "C1-C2-C4-C5 177°", "relative_energy_kcal_per_mol": 0.72}
{"conformer": "4", "shape": "C1-C2-C4-C5 162°", "relative_energy_kcal_per_mol": 0.85}
{"conformer": "5", "shape": "C1-C2-C4-C5 175°", "relative_energy_kcal_per_mol": 2.22}